Computed positions (Å) and forces (kcal/mol/Å, ±0.2), a distorted molecule. Atoms in the order of the SMILES, hydrogens last

## O=C(O)CC(O)(O)Oc1ccccc1

Energy above the relaxed shape: 28.3 kcal/mol

Positions:
O1 -1.216 -3.012 0.722
C2 -0.118 -3.004 1.121
O3 0.661 -4.079 1.088
C4 0.572 -1.885 1.849
C5 0.115 -0.539 1.308
O6 -1.283 -0.333 1.485
O7 0.658 0.467 2.114
O8 0.492 -0.593 -0.077
C9 0.214 0.586 -0.624
C10 -0.975 0.731 -1.478
C11 -1.140 1.871 -2.255
C12 -0.265 2.983 -2.237
C13 0.839 2.771 -1.504
C14 1.187 1.614 -0.791
H15 0.073 -4.703 0.615
H16 1.627 -1.983 1.792
H17 0.319 -1.981 2.954
H18 -1.678 -1.127 0.999
H19 0.167 1.278 1.945
H20 -1.591 -0.160 -1.496
H21 -2.091 1.883 -2.904
H22 -0.458 3.836 -2.806
H23 1.569 3.565 -1.559
H24 2.119 1.651 -0.137

Forces:
O1 -76.9 5.4 -33.6
C2 74.3 12.9 46.9
O3 -9.6 -23.3 -18.2
C4 -25.3 7.5 32.1
C5 -23.4 -5.5 48.6
O6 6.3 -47.9 -43.2
O7 17.3 -11.4 -25.5
O8 -3.5 -3.2 53.3
C9 -9.8 74.4 -108.3
C10 54.6 -5.2 32.6
C11 -60.7 -2.3 -23.3
C12 -42.0 -72.4 5.2
C13 59.5 21.0 13.4
C14 -8.2 -9.8 50.0
H15 15.9 -4.9 7.1
H16 20.2 -1.1 -6.7
H17 1.4 5.8 -32.2
H18 7.0 32.3 21.9
H19 -1.7 -2.4 -1.6
H20 -9.0 8.5 -6.1
H21 37.3 3.2 22.7
H22 -2.9 26.4 -15.3
H23 7.9 0.6 8.1
H24 -28.4 -8.5 -27.8